**Calculated bond dissociation enthalpies (isolated molecules, 298.15 K, machine-learned potential, ±2 kJ/mol)**

**CN(C)CC=CCBr**

{"bond": "C-H", "radicals_formed": "CN(C)C[C]=CCBr + [H] (hydrogen atom)", "bond_dissociation_enthalpy_kj_per_mol": 459}
{"bond": "C-H", "radicals_formed": "CN(C)CC=[C]CBr + [H] (hydrogen atom)", "bond_dissociation_enthalpy_kj_per_mol": 451}
{"bond": "C-C", "radicals_formed": "[CH]=CCN(C)C + [CH2]Br", "bond_dissociation_enthalpy_kj_per_mol": 425}
{"bond": "C-C", "radicals_formed": "[CH2]N(C)C + [CH]=CCBr", "bond_dissociation_enthalpy_kj_per_mol": 394}
{"bond": "C-H", "radicals_formed": "[CH2]N(C)CC=CCBr + [H] (hydrogen atom)", "bond_dissociation_enthalpy_kj_per_mol": 388}
{"bond": "C-H", "radicals_formed": "CN(C)CC=C[CH]Br + [H] (hydrogen atom)", "bond_dissociation_enthalpy_kj_per_mol": 360}
{"bond": "C-N", "radicals_formed": "[CH3] (methyl radical) + C[N]CC=CCBr", "bond_dissociation_enthalpy_kj_per_mol": 332}
{"bond": "C-H", "radicals_formed": "CN(C)[CH]C=CCBr + [H] (hydrogen atom)", "bond_dissociation_enthalpy_kj_per_mol": 322}
{"bond": "C-N", "radicals_formed": "C[N]C + [CH2]C=CCBr", "bond_dissociation_enthalpy_kj_per_mol": 270}
{"bond": "C-Br", "radicals_formed": "[CH2]C=CCN(C)C + [Br] (bromine atom)", "bond_dissociation_enthalpy_kj_per_mol": 237}

**CN(C)CC=CCC#N**

{"bond": "C-H", "radicals_formed": "CN(C)CC=[C]CC#N + [H] (hydrogen atom)", "bond_dissociation_enthalpy_kj_per_mol": 463}
{"bond": "C-H", "radicals_formed": "CN(C)C[C]=CCC#N + [H] (hydrogen atom)", "bond_dissociation_enthalpy_kj_per_mol": 460}
{"bond": "C-C", "radicals_formed": "[CH2]C=CCN(C)C + [C]#N", "bond_dissociation_enthalpy_kj_per_mol": 442}
{"bond": "C-C", "radicals_formed": "[CH]=CCN(C)C + [CH2]C#N", "bond_dissociation_enthalpy_kj_per_mol": 394}
{"bond": "C-C", "radicals_formed": "[CH2]N(C)C + [CH]=CCC#N", "bond_dissociation_enthalpy_kj_per_mol": 394}
{"bond": "C-H", "radicals_formed": "[CH2]N(C)CC=CCC#N + [H] (hydrogen atom)", "bond_dissociation_enthalpy_kj_per_mol": 393}
{"bond": "C-H", "radicals_formed": "CN(C)[CH]C=CCC#N + [H] (hydrogen atom)", "bond_dissociation_enthalpy_kj_per_mol": 342}
{"bond": "C-H", "radicals_formed": "CN(C)CC=C[CH]C#N + [H] (hydrogen atom)", "bond_dissociation_enthalpy_kj_per_mol": 339}
{"bond": "C-N", "radicals_formed": "[CH3] (methyl radical) + C[N]CC=CCC#N", "bond_dissociation_enthalpy_kj_per_mol": 328}
{"bond": "C-N", "radicals_formed": "C[N]C + [CH2]C=CCC#N", "bond_dissociation_enthalpy_kj_per_mol": 274}